Relaxed molecules: calculated positions (Å); atoms in the order of the SMILES, hydrogens last

CC(=O)N[C@@H](O)C(=O)CCC#N

atom	x (Å)	y (Å)	z (Å)
C1	-0.662	-0.593	-3.839
C2	-0.137	-1.064	-2.512
O3	0.351	-2.177	-2.355
N4	-0.224	-0.196	-1.477
C5	0.209	-0.620	-0.176
O6	1.556	-1.008	-0.143
C7	0.041	0.535	0.801
O8	-0.599	1.516	0.503
C9	0.728	0.377	2.132
C10	0.263	1.417	3.145
C11	-1.123	1.186	3.551
N12	-2.211	0.959	3.870
H13	0.096	-0.768	-4.596
H14	-0.940	0.458	-3.832
H15	-1.535	-1.191	-4.093
H16	-0.603	0.731	-1.569
H17	-0.425	-1.449	0.159
H18	1.612	-1.739	-0.773
H19	1.799	0.471	1.950
H20	0.576	-0.639	2.498
H21	0.336	2.416	2.720
H22	0.890	1.378	4.034

CCCC(=O)C(=O)CC1CC1

atom	x (Å)	y (Å)	z (Å)
C1	0.405	3.544	-2.199
C2	0.772	2.564	-1.093
C3	0.370	1.145	-1.448
C4	0.704	0.145	-0.379
O5	1.251	0.425	0.666
C6	0.334	-1.320	-0.676
O7	-0.010	-1.623	-1.796
C8	0.384	-2.292	0.472
C9	-0.930	-2.242	1.219
C10	-0.968	-2.640	2.666
C11	-1.148	-1.198	2.279
H12	-0.669	3.538	-2.384
H13	0.695	4.560	-1.939
H14	0.902	3.282	-3.134
H15	0.290	2.852	-0.159
H16	1.845	2.597	-0.901
H17	-0.704	1.070	-1.645
H18	0.843	0.810	-2.374
H19	1.196	-2.024	1.147
H20	0.555	-3.286	0.063
H21	-1.793	-2.513	0.625
H22	-0.030	-2.920	3.124
H23	-1.829	-3.185	3.018
H24	-2.135	-0.771	2.374
H25	-0.332	-0.520	2.477

C/N=C(\Br)Cc1ccc([N+](=O)[O-])cc1

atom	x (Å)	y (Å)	z (Å)
C1	-1.865	-1.127	-3.518
N2	-2.010	-0.376	-2.288
C3	-1.762	-0.865	-1.168
Br4	-1.136	-2.696	-0.900
C5	-1.857	-0.103	0.121
C6	-0.490	0.220	0.671
C7	-0.060	-0.312	1.883
C8	1.200	-0.010	2.384
C9	2.018	0.827	1.645
N10	3.352	1.154	2.165
O11	4.068	1.867	1.478
O12	3.664	0.693	3.253
C13	1.624	1.369	0.431
C14	0.361	1.060	-0.050
H15	-2.423	-0.626	-4.303
H16	-0.812	-1.154	-3.800
H17	-2.215	-2.153	-3.408
H18	-2.403	0.814	-0.097
H19	-2.422	-0.688	0.844
H20	-0.712	-0.971	2.439
H21	1.550	-0.408	3.323
H22	2.296	2.016	-0.110
H23	0.031	1.469	-0.995

O=C(CO)O/N=C/C(F)(F)F

atom	x (Å)	y (Å)	z (Å)
O1	1.417	0.122	2.672
C2	1.038	0.206	1.543
C3	1.769	0.978	0.472
O4	2.920	1.557	1.013
O5	-0.127	-0.437	1.211
N6	-0.462	-0.265	-0.137
C7	-1.552	-0.865	-0.380
C8	-2.095	-0.808	-1.780
F9	-2.236	-2.046	-2.258
F10	-1.321	-0.126	-2.606
F11	-3.305	-0.242	-1.770
H12	2.017	0.299	-0.346
H13	1.101	1.739	0.064
H14	2.952	1.306	1.943
H15	-2.116	-1.418	0.361

[C-]#[N+]CCC#N

atom	x (Å)	y (Å)	z (Å)
C1	-2.710	1.116	0.136
N2	-1.785	0.405	0.057
C3	-0.637	-0.428	-0.034
C4	0.628	0.428	0.034
C5	1.817	-0.416	-0.060
N6	2.735	-1.113	-0.137
H7	-0.676	-0.978	-0.971
H8	-0.658	-1.144	0.785
H9	0.633	1.149	-0.781
H10	0.654	0.981	0.971

COC/C=C\CCC#N

atom	x (Å)	y (Å)	z (Å)
C1	-0.418	-2.362	-1.093
O2	0.104	-1.452	-0.150
C3	1.361	-0.948	-0.568
C4	1.864	0.039	0.445
C5	1.214	1.161	0.762
C6	-0.091	1.587	0.165
C7	-1.257	1.215	1.093
C8	-2.541	1.639	0.537
N9	-3.541	1.984	0.069
H10	-1.381	-2.698	-0.721
H11	0.244	-3.225	-1.215
H12	-0.554	-1.884	-2.067
H13	1.252	-0.473	-1.552
H14	2.071	-1.773	-0.683
H15	2.789	-0.195	0.951
H16	1.632	1.802	1.529
H17	-0.250	1.105	-0.798
H18	-0.095	2.665	0.002
H19	-1.133	1.677	2.072
H20	-1.270	0.134	1.226

Sc1c[nH]c2ccccc12

atom	x (Å)	y (Å)	z (Å)
S1	1.830	1.877	-2.091
C2	0.626	0.744	-1.511
C3	-0.235	0.027	-2.299
N4	-0.986	-0.811	-1.513
C5	-0.619	-0.650	-0.195
C6	-1.097	-1.272	0.957
C7	-0.521	-0.906	2.160
C8	0.505	0.056	2.218
C9	0.972	0.673	1.072
C10	0.404	0.319	-0.156
H11	1.213	3.002	-1.704
H12	-0.361	0.056	-3.367
H13	-1.676	-1.455	-1.850
H14	-1.885	-2.013	0.916
H15	-0.865	-1.367	3.075
H16	0.934	0.309	3.176
H17	1.763	1.410	1.114

C=Cc1ccc(CN)[nH]1

atom	x (Å)	y (Å)	z (Å)
C1	1.907	1.922	-1.734
C2	2.011	1.572	-0.445
C3	1.157	0.645	0.262
C4	1.216	0.232	1.579
C5	0.144	-0.671	1.800
C6	-0.537	-0.791	0.610
C7	-1.707	-1.622	0.210
N8	-2.533	-0.887	-0.752
N9	0.088	0.002	-0.310
H10	2.597	2.624	-2.174
H11	1.140	1.518	-2.381
H12	2.800	2.004	0.157
H13	1.951	0.558	2.296
H14	-0.101	-1.180	2.716
H15	-1.365	-2.530	-0.290
H16	-2.238	-1.933	1.114
H17	-3.250	-1.487	-1.133
H18	-3.001	-0.118	-0.289
H19	-0.276	0.145	-1.235